**Geometry and vibrations, computed (isolated molecules, Å, at the energy minimum)**

N[C@H]1C[C@](F)(C(=O)Oc2nnn[nH]2)[C@H](Cl)C[C@H](C(F)(F)F)N1, C9H11ClF4N6O2

33
N[C@H]1C[C@](F)(C(=O)Oc2nnn[nH]2)[C@H](Cl)C[C@H](C(F)(F)F)N1 C9H11ClF4N6O2
H -2.051 2.489 -0.388
C -0.183 1.621 0.050
C -2.152 -0.834 -0.056
H -2.670 -0.923 0.906
N 4.677 -1.187 -2.512
C 2.035 0.635 0.555
H -3.114 1.850 1.609
C 3.258 -0.387 -1.172
F -2.970 -3.005 -0.441
C -0.030 -0.632 1.310
N 4.480 -0.050 -0.746
N -2.258 0.494 -0.636
C 0.590 0.744 1.035
H 0.081 1.349 -0.969
O 2.071 -0.086 -0.604
H 0.173 2.637 0.229
Cl 1.227 -1.708 2.008
H -1.595 2.189 2.110
N 5.368 -0.572 -1.616
C -2.870 -1.791 -0.992
H 4.744 0.492 0.059
F -4.119 -1.367 -1.240
O 2.986 1.127 1.078
F -2.257 -1.930 -2.164
H -0.145 -1.168 -0.795
C -1.709 1.594 0.140
H -0.749 -0.471 2.108
F 0.661 1.406 2.246
C -0.710 -1.306 0.125
H -3.229 0.688 -0.843
N -2.146 1.567 1.533
N 3.341 -1.093 -2.265
H -0.736 -2.373 0.338

Vibrational wavenumbers, cm⁻¹: 31, 34, 40, 59, 83, 98, 117, 130, 152, 163, 186, 194, 218, 229, 262, 279, 295, 327, 341, 351, 358, 389, 402, 412, 462, 502, 515, 533, 570, 592, 611, 623, 671, 717, 734, 735, 742, 760, 782, 806, 837, 874, 894, 908, 922, 962, 995, 1005, 1041, 1059, 1082, 1086, 1091, 1119, 1133, 1143, 1165, 1175, 1195, 1208, 1220, 1234, 1250, 1254, 1298, 1312, 1322, 1350, 1354, 1383, 1385, 1397, 1405, 1410, 1450, 1472, 1495, 1498, 1539, 1598, 1658, 1843, 3009, 3018, 3062, 3083, 3129, 3130, 3142, 3507, 3540, 3598, 3659
Zero-point energy: 618.5 kJ/mol
Entropy at 298.15 K (vibrations below 60 cm^-1 counted as 60): 602.1 J/(mol K)
Rotational constants (GHz): 0.385, 0.170, 0.145

N[C@H]1C[C@](F)(C(=O)Oc2nnn[nH]2)[C@@H](Cl)C[C@H](C(F)(F)F)N1, C9H11ClF4N6O2

33
N[C@H]1C[C@](F)(C(=O)Oc2nnn[nH]2)[C@@H](Cl)C[C@H](C(F)(F)F)N1 C9H11ClF4N6O2
N 2.202 -1.900 0.530
C -1.567 2.379 3.042
H -1.544 -0.308 -1.248
H -3.491 1.502 2.884
O -2.401 0.281 1.535
C 0.890 -2.103 -0.049
F 0.977 -1.356 -4.253
C -0.288 0.180 0.408
H 0.092 -1.399 1.795
C -0.148 -1.308 0.736
N -2.170 3.702 4.569
C -1.299 0.736 1.407
Cl -1.649 2.023 -1.099
H 2.921 -2.404 0.032
C -0.795 0.443 -1.018
H -1.130 -1.748 0.575
F 2.862 -1.828 -3.331
N -1.104 3.323 3.813
H 0.643 -3.154 0.101
N -3.225 3.025 4.273
C 1.886 -0.910 -3.382
H 2.157 -0.345 -1.405
C 1.302 -0.662 -2.007
H -0.223 0.467 -3.046
H 1.126 -2.690 -1.977
F 2.412 0.209 -3.884
F 0.924 0.823 0.577
N 0.723 -1.896 -1.498
H 0.818 1.433 -2.011
H 2.462 -0.926 0.593
O -0.790 1.757 2.126
C 0.291 0.484 -2.085
N -2.864 2.171 3.296

Vibrational wavenumbers, cm⁻¹: 21, 27, 42, 54, 75, 90, 104, 125, 146, 155, 171, 190, 225, 251, 268, 278, 281, 311, 341, 356, 377, 389, 426, 434, 457, 497, 502, 552, 573, 594, 620, 650, 664, 699, 719, 735, 739, 747, 776, 788, 831, 848, 887, 906, 922, 956, 997, 997, 1020, 1060, 1065, 1085, 1115, 1122, 1127, 1145, 1171, 1188, 1194, 1221, 1226, 1229, 1248, 1288, 1308, 1318, 1332, 1349, 1355, 1374, 1384, 1392, 1402, 1418, 1435, 1477, 1493, 1494, 1542, 1594, 1662, 1808, 3038, 3066, 3075, 3075, 3127, 3130, 3145, 3527, 3542, 3624, 3662
Zero-point energy: 618.8 kJ/mol
Entropy at 298.15 K (vibrations below 60 cm^-1 counted as 60): 605.1 J/(mol K)
Rotational constants (GHz): 0.643, 0.127, 0.118

O=C(O)[C@H](N1C[C@H](Br)CC[C@H]1Br)N(C(F)F)C(F)(F)F, C9H11Br2F5N2O2

31
O=C(O)[C@H](N1C[C@H](Br)CC[C@H]1Br)N(C(F)F)C(F)(F)F C9H11Br2F5N2O2
F 2.902 2.215 2.005
H -1.697 2.044 -2.138
Br -0.049 -1.913 -2.776
C 0.591 -1.568 1.780
Br -2.436 1.658 0.674
C -2.175 -0.061 -2.243
H -0.324 0.311 2.029
F 1.474 1.300 3.345
H -0.316 0.998 -2.479
N 1.547 0.612 1.200
F 2.435 1.597 -0.669
C 1.691 1.695 2.088
H -0.773 -2.228 0.031
H -3.139 0.097 -1.752
H -2.175 -1.182 0.314
C 0.313 -0.155 1.270
C -1.623 -1.380 -1.736
H 2.034 -0.354 -0.537
C 2.400 0.459 0.078
H -0.122 1.855 -0.213
O 0.002 -2.076 2.691
N -0.341 -0.185 -0.030
F 0.808 2.680 1.855
C -0.837 1.075 -0.442
O 1.580 -2.162 1.092
C -1.240 1.087 -1.901
F 3.674 0.216 0.445
H 1.726 -3.030 1.489
H -2.328 -2.192 -1.888
C -1.252 -1.300 -0.268
H -2.350 -0.110 -3.316

Vibrational wavenumbers, cm⁻¹: 21, 25, 41, 51, 56, 68, 78, 105, 112, 119, 128, 148, 192, 205, 261, 278, 310, 334, 350, 357, 370, 376, 426, 483, 507, 522, 539, 544, 584, 593, 623, 637, 650, 669, 710, 778, 793, 840, 849, 893, 903, 916, 966, 1012, 1049, 1070, 1081, 1105, 1122, 1141, 1174, 1180, 1186, 1193, 1199, 1210, 1217, 1251, 1295, 1317, 1328, 1334, 1338, 1358, 1373, 1379, 1388, 1399, 1410, 1444, 1459, 1478, 1484, 1491, 1496, 1832, 2989, 3041, 3049, 3052, 3113, 3124, 3125, 3131, 3175, 3180, 3766
Zero-point energy: 573.9 kJ/mol
Entropy at 298.15 K (vibrations below 60 cm^-1 counted as 60): 621.8 J/(mol K)
Rotational constants (GHz): 0.266, 0.192, 0.148

O=C(O)[C@H](N1C[C@@H](Br)CC[C@@H]1Br)N(C(F)F)C(F)(F)F, C9H11Br2F5N2O2

31
O=C(O)[C@H](N1C[C@@H](Br)CC[C@@H]1Br)N(C(F)F)C(F)(F)F C9H11Br2F5N2O2
F -2.023 1.121 1.249
F -2.088 3.123 0.453
C 1.216 -2.251 1.247
F -1.351 2.017 -2.967
C -2.117 1.825 0.140
H 1.509 -3.283 1.068
H 0.486 -2.236 2.059
C -0.629 0.144 -0.979
H 2.846 -1.728 2.564
H -0.042 0.174 -1.902
O -2.471 -1.222 -0.238
C 1.311 0.511 0.433
H 3.185 -1.502 0.847
H -0.366 -2.317 -0.220
C -1.823 -0.762 -1.320
H 2.906 0.695 1.837
H 2.031 0.492 -0.398
Br 0.922 0.411 3.261
H -1.208 3.419 -1.560
H 0.949 1.527 0.548
C -0.815 2.437 -1.798
C 2.035 0.065 1.686
C 0.503 -1.720 0.022
H -3.233 -1.717 -0.570
Br 1.690 -2.108 -1.616
O -2.149 -0.996 -2.448
N 0.174 -0.357 0.126
F 0.518 2.524 -2.013
C 2.418 -1.400 1.619
N -1.053 1.522 -0.741
F -3.330 1.591 -0.390

Vibrational wavenumbers, cm⁻¹: 18, 33, 46, 53, 67, 73, 76, 86, 104, 119, 138, 154, 203, 221, 260, 276, 303, 320, 352, 359, 370, 375, 417, 471, 508, 525, 544, 564, 584, 599, 623, 636, 661, 680, 728, 767, 777, 834, 859, 904, 916, 923, 966, 1014, 1053, 1061, 1084, 1098, 1107, 1158, 1163, 1176, 1188, 1194, 1199, 1207, 1220, 1250, 1296, 1305, 1314, 1340, 1348, 1364, 1372, 1381, 1389, 1398, 1416, 1443, 1458, 1475, 1478, 1485, 1499, 1831, 2974, 3042, 3045, 3052, 3113, 3123, 3124, 3151, 3179, 3180, 3758
Zero-point energy: 574.2 kJ/mol
Entropy at 298.15 K (vibrations below 60 cm^-1 counted as 60): 621.2 J/(mol K)
Rotational constants (GHz): 0.243, 0.211, 0.144

C=CO[C@H](/C=C\C#CC)CCO, C10H14O2

26
C=CO[C@H](/C=C\C#CC)CCO C10H14O2
C -1.551 0.719 0.255
H 1.228 0.961 3.360
C -1.202 1.873 -0.329
H -1.901 2.699 -0.335
C -0.014 -0.485 2.564
H 0.843 1.192 1.564
H -0.120 -1.024 3.494
C 2.424 2.548 -2.107
H -2.251 -1.786 -0.486
H 3.108 3.029 -1.410
C -0.395 -2.841 -0.697
C -0.697 -0.509 0.279
H -1.166 -1.102 -1.697
H 2.307 3.198 -2.971
H 0.337 -0.256 0.030
C 1.133 2.301 -1.473
H -2.526 0.628 0.717
O -0.722 -1.110 1.583
H -0.629 -3.426 -1.583
H 0.675 -2.599 -0.733
C -1.207 -1.554 -0.703
C 0.726 0.619 2.470
C 0.061 2.095 -0.952
H -0.651 -3.112 1.189
H 2.876 1.615 -2.439
O -0.684 -3.674 0.410

Vibrational wavenumbers, cm⁻¹: 8, 23, 44, 73, 93, 121, 153, 182, 198, 220, 253, 289, 337, 377, 389, 452, 489, 500, 554, 604, 649, 713, 758, 767, 834, 854, 909, 959, 982, 989, 999, 1053, 1057, 1060, 1087, 1111, 1137, 1167, 1216, 1228, 1248, 1262, 1326, 1353, 1364, 1389, 1404, 1419, 1435, 1449, 1455, 1470, 1490, 1491, 1520, 1670, 1682, 2294, 2991, 3040, 3046, 3049, 3096, 3097, 3122, 3126, 3168, 3176, 3186, 3205, 3272, 3808
Zero-point energy: 574.2 kJ/mol
Entropy at 298.15 K (vibrations below 60 cm^-1 counted as 60): 494.9 J/(mol K)
Rotational constants (GHz): 1.163, 0.528, 0.461